# Bond dissociation enthalpy by substituent, computed (isolated molecules, 298.15 K, from a machine-learned potential, ±0.02 eV)

substituent	molecule	product	bond dissociation enthalpy (eV)
isopropyl	CC(C)c1cccc(CN)c1	CC(C)c1[c]c(CN)ccc1 + [H]	4.844
ethyl	CCc1cccc(CN)c1	CCc1[c]c(CN)ccc1 + [H]	4.869
formyl	NCc1cccc(C=O)c1	NCc1[c]c(C=O)ccc1 + [H]	4.916
methylsulfonyl	CS(=O)(=O)c1cccc(CN)c1	CS(=O)(=O)c1[c]c(CN)ccc1 + [H]	4.954
cyano	N#Cc1cccc(CN)c1	N#Cc1[c]c(CN)ccc1 + [H]	4.957

substituent	molecule	product	bond dissociation enthalpy (eV)
2-furyl	Cc1ccc(CCc2ccco2)cc1	[CH2]c1ccc(C)cc1 + [CH2]c1ccco1	2.730
amino	Cc1ccc(CCN)cc1	[CH2]c1ccc(C)cc1 + [CH2]N	3.068
chloro	Cc1ccc(CCCl)cc1	[CH2]c1ccc(C)cc1 + [CH2]Cl	3.324
H	CCc1ccc(C)cc1	[CH3] + [CH2]c1ccc(C)cc1	3.348
methylsulfinyl	Cc1ccc(CCS(C)=O)cc1	[CH2]c1ccc(C)cc1 + [CH2]S(C)=O	3.388

substituent	molecule	product	bond dissociation enthalpy (eV)
dimethylphosphino	CSCC(=O)P(C)C	[CH2]SC + CP(C)[C]=O	3.016
vinyl	C=CC(=O)CSC	C=C[C]=O + [CH2]SC	3.306
propargyl	C#CCC(=O)CSC	C#CC[C]=O + [CH2]SC	3.376
cyanomethyl	CSCC(=O)CC#N	[CH2]SC + N#CC[C]=O	3.430
amino	CSCC(N)=O	[CH2]SC + N[C]=O	3.499